Tautomers, computed (isolated molecules, 298.15 K, from a machine-learned potential, ±1.7 kJ/mol):

| tautomer A | tautomer B | ΔH (A to B) (kJ/mol) | ΔG (A to B) (kJ/mol) |
| --- | --- | --- | --- |
| CS(=O)(=O)NC(=S)NC=O | CS(=O)(=O)N=C(S)NC=O | 20.0 | 19.8 |
| CS(=O)(=O)NC(=S)NC=O | CS(=O)(=O)NC(=S)N=CO | 36.9 | 37.2 |
| CS(=O)(=O)NC(=S)NC=O | CS(=O)(=O)NC(S)=NC=O | 51.5 | 48.1 |
| CS(=O)(=O)NC(=S)NC=O | CS(=O)(=O)N=C(S)N=CO | 57.5 | 58.4 |
| CS(=O)(=O)NC(=S)NOc1ccccc1 | CS(=O)(=O)N=C(S)NOc1ccccc1 | 19.3 | 19.2 |
| CS(=O)(=O)NC(=S)NOc1ccccc1 | CS(=O)(=O)NC(S)=NOc1ccccc1 | 4.5 | 2.9 |
| CS(=O)(=O)NC(=S)Nc1ccncc1 | CS(=O)(=O)N=C(S)Nc1ccncc1 | 22.4 | 20.8 |
| CS(=O)(=O)NC(=S)Nc1ccncc1 | CS(=O)(=O)N=C(S)N=c1cc[nH]cc1 | 69.4 | 66.5 |
| CS(=O)(=O)NC(=S)Nc1ccncc1 | CS(=O)(=O)NC(=S)N=c1cc[nH]cc1 | 42.8 | 41.7 |
| CS(=O)(=O)NC(=S)Nc1ccncc1 | CS(=O)(=O)NC(S)=Nc1ccncc1 | 37.1 | 32.5 |
| CS(=O)(=O)NC(N)=S | CS(=O)(=O)NC(=N)S | 54.9 | 54.0 |
| CS(=O)(=O)NC(N)=S | CS(=O)(=O)N=C(N)S | 22.5 | 20.1 |
| CS(=O)NC(=S)NCO | CS(=O)N=C(S)NCO | 15.9 | 16.6 |
| CS(=O)NC(=S)NCO | CS(=O)NC(S)=NCO | 56.0 | 55.1 |
| CS(=O)NC(N)=S | CS(=O)N=C(N)S | 11.7 | 10.8 |
| CS(=O)NC(N)=S | CS(=O)NC(=N)S | 49.8 | 48.1 |
| CSNC(=S)NC(=O)O | CSN=C(S)N=C(O)O | 72.3 | 71.7 |
| CSNC(=S)NC(=O)O | CSNC(S)=NC(=O)O | 40.3 | 39.7 |
| CSNC(=S)NC(=O)O | CSNC(=S)N=C(O)O | 42.3 | 44.0 |
| CSNC(=S)NC(=O)O | CSN=C(S)NC(=O)O | 34.1 | 32.0 |
| CSNC(=S)NC(C)C | CSN=C(S)NC(C)C | 46.2 | 44.8 |
| CSNC(=S)NC(C)C | CSNC(S)=NC(C)C | 56.3 | 56.5 |